**Computed bonds broken and formed (isolated molecules, 298.15 K, bond dissociation enthalpies in kcal/mol, ±0.5 kcal/mol)**

OCc1cnc(S)nc1 + [H][H] → O + Cc1cnc(S)nc1
Broken: O-C in OCc1cnc(S)nc1 80.8, H-H in [H][H] 104.1
Formed: O-H in O 118.6, C-H in Cc1cnc(S)nc1 89.8
ΔH = 184.9 - 208.4 = -23.5 kcal/mol

COCOCC#N + F → CF + N#CCOCO
Broken: C-O in COCOCC#N 83.5, F-H in F 136.3
Formed: C-F in CF 110.3, O-H in N#CCOCO 105.4
ΔH = 219.8 - 215.7 = 4.1 kcal/mol